# Computed bond lengths and angles (isolated molecules, atoms numbered as in the SMILES, hydrogens last)

## COCCC(=O)/C=C/c1ccncc1

bond,length (Å)
C1-O2,1.409
O2-C3,1.411
C3-C4,1.511
C4-C5,1.510
C5=O6,1.218
C5-C7,1.478
C7=C8,1.341
C8-C9,1.465
C9:C10,1.397
C10:C11,1.386
C11:N12,1.338
N12:C13,1.333
C13:C14,1.390
C14:C9,1.394
C1-H15,1.094
C1-H16,1.094
C1-H17,1.086
C3-H18,1.095
C3-H19,1.095
C4-H20,1.092
C4-H21,1.092
C7-H22,1.082
C8-H23,1.084
C10-H24,1.080
C11-H25,1.082
C13-H26,1.082
C14-H27,1.082

angle,value (degrees)
C1-O2-C3,111.2
O2-C3-C4,107.4
C3-C4-C5,112.1
C4-C5-O6,121.3
C4-C5-C7,119.3
O6-C5-C7,119.4
C5-C7-C8,124.0
C7-C8-C9,125.9
C8-C9-C10,123.6
C8-C9-C14,119.4
C10-C9-C14,117.0
C9-C10-C11,119.1
C10-C11-N12,124.1
C11-N12-C13,116.6

## COCCC(=O)/C=C\c1ccncc1

bond,length (Å)
C1-O2,1.409
O2-C3,1.412
C3-C4,1.510
C4-C5,1.517
C5=O6,1.213
C5-C7,1.492
C7=C8,1.341
C8-C9,1.468
C9:C10,1.394
C10:C11,1.389
C11:N12,1.335
N12:C13,1.337
C13:C14,1.387
C14:C9,1.397
C1-H15,1.086
C1-H16,1.094
C1-H17,1.093
C3-H18,1.096
C3-H19,1.094
C4-H20,1.094
C4-H21,1.088
C7-H22,1.083
C8-H23,1.084
C10-H24,1.080
C11-H25,1.082
C13-H26,1.082
C14-H27,1.082

angle,value (degrees)
C1-O2-C3,111.5
O2-C3-C4,108.0
C3-C4-C5,112.4
C4-C5-O6,121.4
C4-C5-C7,119.0
O6-C5-C7,119.2
C5-C7-C8,128.6
C7-C8-C9,128.0
C8-C9-C10,123.1
C8-C9-C14,119.7
C10-C9-C14,117.2
C9-C10-C11,119.0
C10-C11-N12,124.1
C11-N12-C13,116.6

## COc1ccc(/C=C\C(=O)CCN)cc1

bond,length (Å)
C1-O2,1.415
O2-C3,1.357
C3:C4,1.398
C4:C5,1.381
C5:C6,1.403
C6-C7,1.466
C7=C8,1.343
C8-C9,1.489
C9=O10,1.218
C9-C11,1.513
C11-C12,1.518
C12-N13,1.464
C6:C14,1.393
C14:C15,1.392
C15:C3,1.392
C1-H16,1.085
C1-H17,1.091
C1-H18,1.091
C4-H19,1.080
C5-H20,1.082
C7-H21,1.085
C8-H22,1.083
C11-H23,1.095
C11-H24,1.089
C12-H25,1.090
C12-H26,1.094
N13-H27,1.012
N13-H28,1.011
C14-H29,1.081
C15-H30,1.078

angle,value (degrees)
C1-O2-C3,116.9
O2-C3-C4,115.7
O2-C3-C15,124.5
C4-C3-C15,119.8
C3-C4-C5,119.9
C4-C5-C6,121.3
C5-C6-C7,119.3
C5-C6-C14,118.0
C7-C6-C14,122.7
C6-C7-C8,128.4
C7-C8-C9,128.1
C8-C9-O10,119.6
C8-C9-C11,118.9
O10-C9-C11,121.2

## COc1ccc(/C=C/C(=O)C[Si](C)(C)C)cc1

bond,length (Å)
C1-O2,1.415
O2-C3,1.356
C3:C4,1.400
C4:C5,1.378
C5:C6,1.405
C6-C7,1.457
C7=C8,1.342
C8-C9,1.485
C9=O10,1.220
C9-C11,1.496
C11-Si12,1.896
Si12-C13,1.862
Si12-C14,1.868
Si12-C15,1.867
C6:C16,1.393
C16:C17,1.393
C17:C3,1.391
C1-H18,1.091
C1-H19,1.084
C1-H20,1.091
C4-H21,1.080
C5-H22,1.081
C7-H23,1.085
C8-H24,1.083
C11-H25,1.092
C11-H26,1.090
C13-H27,1.091
C13-H28,1.091
C13-H29,1.090
C14-H30,1.091
C14-H31,1.091
C14-H32,1.091
C15-H33,1.091
C15-H34,1.091
C15-H35,1.091
C16-H36,1.082
C17-H37,1.078

angle,value (degrees)
C1-O2-C3,117.0
O2-C3-C4,115.6
O2-C3-C17,124.6
C4-C3-C17,119.8
C3-C4-C5,120.3
C4-C5-C6,121.1
C5-C6-C7,123.2
C5-C6-C16,117.8
C7-C6-C16,119.0
C6-C7-C8,127.2
C7-C8-C9,120.6
C8-C9-O10,121.8
C8-C9-C11,116.4
O10-C9-C11,121.7

## COc1ccc(/C=C\C(=O)C[Si](C)(C)C)cc1

bond,length (Å)
C1-O2,1.415
O2-C3,1.357
C3:C4,1.397
C4:C5,1.381
C5:C6,1.405
C6-C7,1.465
C7=C8,1.346
C8-C9,1.488
C9=O10,1.219
C9-C11,1.496
C11-Si12,1.900
Si12-C13,1.862
Si12-C14,1.867
Si12-C15,1.865
C6:C16,1.396
C16:C17,1.393
C17:C3,1.392
C1-H18,1.085
C1-H19,1.091
C1-H20,1.091
C4-H21,1.080
C5-H22,1.083
C7-H23,1.086
C8-H24,1.084
C11-H25,1.091
C11-H26,1.091
C13-H27,1.091
C13-H28,1.091
C13-H29,1.091
C14-H30,1.091
C14-H31,1.091
C14-H32,1.091
C15-H33,1.091
C15-H34,1.092
C15-H35,1.091
C16-H36,1.078
C17-H37,1.079

angle,value (degrees)
C1-O2-C3,117.0
O2-C3-C4,115.8
O2-C3-C17,124.6
C4-C3-C17,119.6
C3-C4-C5,119.8
C4-C5-C6,121.7
C5-C6-C7,116.9
C5-C6-C16,117.7
C7-C6-C16,125.4
C6-C7-C8,131.5
C7-C8-C9,128.6
C8-C9-O10,123.0
C8-C9-C11,115.7
O10-C9-C11,121.3